## Conformers (calculated, isolated molecules, atoms numbered as in the SMILES, hydrogens last, machine-learned potential, ±0.004 eV)

### CO[C@@H]1CCC(=O)[C@H](Br)C1

conformer: shape, ΔE (eV)
1: C1-O2-C3-C4 -170°, 0.000
2: C1-O2-C3-C4 -163°, 0.035
3: C1-O2-C3-C4 -75°, 0.042
4: C1-O2-C3-C4 -74°, 0.046
5: C1-O2-C3-C4 65°, 0.124

### O=[N+]([O-])/C=C(\c1ccccc1)C1CC1

1: O1-N2-C4-C5 -145°; C4-C5-C6-C7 -135°; C4-C5-C12-C13 87°, 0.000
2: O1-N2-C4-C5 -30°; C4-C5-C6-C7 -63°; C4-C5-C12-C13 19°, 0.039
3: O1-N2-C4-C5 -175°; C4-C5-C6-C7 85°; C4-C5-C12-C13 -22°, 0.044

### C#CCC(=O)[C@@H](O)Br

1: C2-C3-C4-O5 148°; C3-C4-C6-O7 169°; C4-C6-O7-H13 23°; hydrogen bond O7-H···O5 2.06 Å, 0.000
2: C2-C3-C4-O5 -6°; C3-C4-C6-O7 163°; C4-C6-O7-H13 24°; hydrogen bond O7-H···O5 2.06 Å, 0.062
3: C2-C3-C4-O5 -157°; C3-C4-C6-O7 -60°; C4-C6-O7-H13 54°, 0.149
4: C2-C3-C4-O5 8°; C3-C4-C6-O7 -38°; C4-C6-O7-H13 69°, 0.273

### C=CN(C)CS

1: C1-C2-N3-C4 -7°; C2-N3-C5-S6 78°; N3-C5-S6-H15 -65°, 0.000
2: C1-C2-N3-C4 154°; C2-N3-C5-S6 76°; N3-C5-S6-H15 -64°, 0.015
3: C1-C2-N3-C4 -9°; C2-N3-C5-S6 74°; N3-C5-S6-H15 76°, 0.026
4: C1-C2-N3-C4 -149°; C2-N3-C5-S6 -72°; N3-C5-S6-H15 -86°, 0.061

### CC(=O)O[C@@H]1CCC[C@H](C2CC2)N1

1: C1-C2-O4-C5 -180°; C2-O4-C5-C6 -170°; C8-C9-C10-C11 -151°; O4 on C5 equatorial; C10 on C9 equatorial; hydrogen bond N13-H···O3 2.25 Å, 0.000
2: C1-C2-O4-C5 -180°; C2-O4-C5-C6 -82°; C8-C9-C10-C11 86°; O4 on C5 equatorial; C10 on C9 equatorial, 0.018
3: C1-C2-O4-C5 -180°; C2-O4-C5-C6 -169°; C8-C9-C10-C11 -47°; O4 on C5 equatorial; C10 on C9 equatorial, 0.056
4: C1-C2-O4-C5 178°; C2-O4-C5-C6 -83°; C8-C9-C10-C11 -150°; O4 on C5 equatorial; C10 on C9 equatorial, 0.087
5: C1-C2-O4-C5 -180°; C2-O4-C5-C6 -83°; C8-C9-C10-C11 157°; O4 on C5 equatorial; C10 on C9 equatorial, 0.094

### COC(=O)/C=C/N(C)Cc1ccc(N)cc1

1: C1-O2-C3-O4 0°; O2-C3-C5-C6 -180°; C5-C6-N7-C8 -6°; C6-N7-C9-C10 94°; N7-C9-C10-C11 119°, 0.000
2: C1-O2-C3-O4 -1°; O2-C3-C5-C6 -179°; C5-C6-N7-C8 5°; C6-N7-C9-C10 -99°; N7-C9-C10-C11 47°, 0.001
3: C1-O2-C3-O4 0°; O2-C3-C5-C6 -180°; C5-C6-N7-C8 -6°; C6-N7-C9-C10 96°; N7-C9-C10-C11 -55°, 0.001
4: C1-O2-C3-O4 0°; O2-C3-C5-C6 180°; C5-C6-N7-C8 5°; C6-N7-C9-C10 134°; N7-C9-C10-C11 130°, 0.013